## Bond dissociation enthalpies (computed, isolated molecules, 298.15 K, some bonds left out, machine-learned potential, ±0.5 kcal/mol)

### FC1COC2COCC12

bond	radicals formed	bond dissociation enthalpy (kcal/mol)
C-H	FC1[CH]OC2COCC12 + [H]	92.1
C-H	FC1COC2CO[CH]C12 + [H]	93.0
C-H	FC1COC2[CH]OCC12 + [H]	93.4
C-H	FC1CO[C]2COCC21 + [H]	98.0
C-H	F[C]1COC2COCC12 + [H]	100.3
C-H	FC1COC2COC[C]12 + [H]	102.7
C-F	[F] + [CH]1COC2COCC12	113.3

### FC1CSCSC1OC(F)(F)F

bond	radicals formed	bond dissociation enthalpy (kcal/mol)
C-H	FC1CSCS[C]1OC(F)(F)F + [H]	94.0
C-H	F[C]1CSCSC1OC(F)(F)F + [H]	96.1
C-O	[O]C1SCSCC1F + F[C](F)F	97.8
C-F	[F] + FC(F)(F)OC1[CH]CSCS1	108.8
C-F	F[C](F)OC1SCSCC1F + [F]	125.1

### FC1NCCC2CCC21

bond	radicals formed	bond dissociation enthalpy (kcal/mol)
C-H	FC1N[CH]CC2CCC21 + [H]	90.3
C-H	F[C]1NCCC2CCC12 + [H]	93.9
C-H	FC1NC[CH]C2CCC21 + [H]	96.5
N-H	FC1[N]CCC2CCC21 + [H]	96.5
C-H	FC1NCC[C]2CCC21 + [H]	97.4
C-H	FC1NCCC2CC[C]21 + [H]	98.3
C-H	FC1NCCC2[CH]CC21 + [H]	98.4
C-H	FC1NCCC2C[CH]C21 + [H]	100.1
C-F	[F] + [CH]1NCCC2CCC12	111.3

### FC1OCCS1

bond	radicals formed	bond dissociation enthalpy (kcal/mol)
C-H	FC1OC[CH]S1 + [H]	93.5
C-H	FC1O[CH]CS1 + [H]	97.6
C-H	F[C]1OCCS1 + [H]	98.3
C-F	[F] + [CH]1OCCS1	112.8

### FC1SC2CCCC12

bond	radicals formed	bond dissociation enthalpy (kcal/mol)
C-H	F[C]1SC2CCCC12 + [H]	96.0
C-H	FC1SC2[CH]CCC12 + [H]	97.1
C-H	FC1SC2CC[CH]C12 + [H]	98.0
C-H	FC1S[C]2CCCC21 + [H]	99.1
C-H	FC1SC2C[CH]CC12 + [H]	100.2
C-H	FC1SC2CCC[C]12 + [H]	100.8
C-F	[F] + [CH]1SC2CCCC12	108.7

### FC=Cc1ccsc1

bond	radicals formed	bond dissociation enthalpy (kcal/mol)
C-H	F[C]=Cc1ccsc1 + [H]	113.6
C-H	FC=Cc1[c]csc1 + [H]	115.6
C-H	FC=Cc1c[c]sc1 + [H]	117.8
C-H	FC=Cc1[c]scc1 + [H]	118.1
C-C	[CH]=CF + [c]1ccsc1	122.8
C-F	[F] + [CH]=Cc1ccsc1	123.9